Bond strengths (computed, gas phase, 298.15 K, machine-learned potential, ±0.02 eV)

SCC=CC1CCC1:

bond: radicals formed | bond dissociation enthalpy (eV)
- C-S: sulfanyl radical, [SH] + [CH2]C=CC1CCC1 | 2.611
- C-C: [CH2]S + [CH]=CC1CCC1 | 4.140
- C-C: [CH]=CCS + [CH]1CCC1 | 4.457
- S-H: [S]CC=CC1CCC1 + hydrogen atom, [H] | 3.798
- C-H: S[CH]C=CC1CCC1 + hydrogen atom, [H] | 3.564
- C-H: SC[C]=CC1CCC1 + hydrogen atom, [H] | 4.698
- C-H: SCC=[C]C1CCC1 + hydrogen atom, [H] | 4.712
- C-H: SCC=C[C]1CCC1 + hydrogen atom, [H] | 3.697
- C-H: SCC=CC1[CH]CC1 + hydrogen atom, [H] | 4.363
- C-H: SCC=CC1C[CH]C1 + hydrogen atom, [H] | 4.350

NN1CCC(Cl)CC1:

- N-N: amino radical, [NH2] + ClC1CC[N]CC1 | 2.787
- C-Cl: NN1CC[CH]CC1 + chlorine atom, [Cl] | 3.723
- N-H: [NH]N1CCC(Cl)CC1 + hydrogen atom, [H] | 3.542
- C-H: NN1[CH]CC(Cl)CC1 + hydrogen atom, [H] | 4.018
- C-H: NN1C[CH]C(Cl)CC1 + hydrogen atom, [H] | 4.305
- C-H: NN1CC[C](Cl)CC1 + hydrogen atom, [H] | 4.192